Conformers, calculated (gas phase, atoms numbered as in the SMILES, hydrogens last, ±0.1 kcal/mol)

C[C@H](CNN)[C@@H](O)Cc1cc(N)nnn1

conformer	shape	energy above the lowest (kcal/mol)
1	C1-C2-C3-N4 -66°; C2-C3-N4-N5 -178°; C3-N4-N5-H23 83°; C1-C2-C6-O7 59°; C2-C6-O7-H26 49°	0.00
2	C1-C2-C3-N4 -173°; C2-C3-N4-N5 -70°; C3-N4-N5-H23 86°; C1-C2-C6-O7 -61°; C2-C6-O7-H26 170°; hydrogen bond O7-H···N15 2.00 Å	1.00
3	C1-C2-C3-N4 -172°; C2-C3-N4-N5 -170°; C3-N4-N5-H23 161°; C1-C2-C6-O7 87°; C2-C6-O7-H26 -177°; hydrogen bond O7-H···N15 1.98 Å	2.36
4	C1-C2-C3-N4 -177°; C2-C3-N4-N5 94°; C3-N4-N5-H23 81°; C1-C2-C6-O7 80°; C2-C6-O7-H26 67°	2.49
5	C1-C2-C3-N4 171°; C2-C3-N4-N5 177°; C3-N4-N5-H23 82°; C1-C2-C6-O7 -174°; C2-C6-O7-H26 -45°	2.74

C[C@H](CNN)[C@H]1COC[C@@H](NS(=O)(=O)c2ncccn2)C1

conformer	shape	energy above the lowest (kcal/mol)
1	C1-C2-C3-N4 72°; C2-C3-N4-N5 77°; C3-N4-N5-H29 86°; C1-C2-C6-C7 74°; C9-C10-N11-S12 -93°; C2 on C6 equatorial; N11 on C10 equatorial	0.00
2	C1-C2-C3-N4 56°; C2-C3-N4-N5 175°; C3-N4-N5-H29 84°; C1-C2-C6-C7 177°; C9-C10-N11-S12 -143°; C2 on C6 equatorial; N11 on C10 equatorial	1.18
3	C1-C2-C3-N4 -44°; C2-C3-N4-N5 176°; C3-N4-N5-H29 -157°; C1-C2-C6-C7 76°; C9-C10-N11-S12 -94°; C2 on C6 equatorial; N11 on C10 equatorial	2.77
4	C1-C2-C3-N4 70°; C2-C3-N4-N5 65°; C3-N4-N5-H29 86°; C1-C2-C6-C7 74°; C9-C10-N11-S12 49°; C2 on C6 equatorial; N11 on C10 equatorial	2.87
5	C1-C2-C3-N4 59°; C2-C3-N4-N5 176°; C3-N4-N5-H29 -158°; C1-C2-C6-C7 -75°; C9-C10-N11-S12 91°; C2 on C6 equatorial; N11 on C10 equatorial	3.96

C[C@H](CNN)[C@@H]1COC[C@H](NS(=O)(=O)c2ncccn2)C1

conformer	shape	energy above the lowest (kcal/mol)
1	C1-C2-C3-N4 -63°; C2-C3-N4-N5 -95°; C3-N4-N5-H29 -89°; C1-C2-C6-C7 -53°; C9-C10-N11-S12 95°; C2 on C6 equatorial; N11 on C10 equatorial	0.00
2	C1-C2-C3-N4 147°; C2-C3-N4-N5 160°; C3-N4-N5-H29 -154°; C1-C2-C6-C7 -70°; C9-C10-N11-S12 87°	0.15
3	C1-C2-C3-N4 -177°; C2-C3-N4-N5 -71°; C3-N4-N5-H29 -91°; C1-C2-C6-C7 -33°; C9-C10-N11-S12 172°; C2 on C6 equatorial; N11 on C10 equatorial	0.97
4	C1-C2-C3-N4 -58°; C2-C3-N4-N5 -178°; C3-N4-N5-H29 -83°; C1-C2-C6-C7 52°; C9-C10-N11-S12 95°; C2 on C6 equatorial; N11 on C10 equatorial	1.39
5	C1-C2-C3-N4 54°; C2-C3-N4-N5 -95°; C3-N4-N5-H29 -86°; C1-C2-C6-C7 -57°; C9-C10-N11-S12 -50°; C2 on C6 equatorial; N11 on C10 equatorial	3.29

C[C@H](CNN)CN(C)[C@@H]1CCCCS1

conformer	shape	energy above the lowest (kcal/mol)
1	C1-C2-C3-N4 174°; C2-C3-N4-N5 -72°; C3-N4-N5-H22 157°; C1-C2-C6-N7 65°; C2-C6-N7-C8 102°; N7 on C9 equatorial	0.00
2	C1-C2-C3-N4 57°; C2-C3-N4-N5 59°; C3-N4-N5-H22 155°; C1-C2-C6-N7 -64°; C2-C6-N7-C8 -81°; N7 on C9 equatorial	1.13
3	C1-C2-C3-N4 169°; C2-C3-N4-N5 -179°; C3-N4-N5-H22 -85°; C1-C2-C6-N7 -178°; C2-C6-N7-C8 -171°; hydrogen bond N4-H···N7 2.21 Å	1.58
4	C1-C2-C3-N4 -70°; C2-C3-N4-N5 179°; C3-N4-N5-H22 32°; C1-C2-C6-N7 171°; C2-C6-N7-C8 66°	2.30
5	C1-C2-C3-N4 173°; C2-C3-N4-N5 -74°; C3-N4-N5-H22 -86°; C1-C2-C6-N7 -56°; C2-C6-N7-C8 -67°	2.44

C[C@H](CNN)c1cccc(OC(=O)c2ccccc2)c1

conformer	shape	energy above the lowest (kcal/mol)
1	C1-C2-C3-N4 175°; C2-C3-N4-N5 88°; C3-N4-N5-H28 28°; C1-C2-C6-C7 -123°; C9-C10-O11-C12 -120°	0.00
2	C1-C2-C3-N4 -180°; C2-C3-N4-N5 175°; C3-N4-N5-H28 156°; C1-C2-C6-C7 -104°; C9-C10-O11-C12 -121°	0.20
3	C1-C2-C3-N4 170°; C2-C3-N4-N5 89°; C3-N4-N5-H28 -96°; C1-C2-C6-C7 44°; C9-C10-O11-C12 112°	0.48
4	C1-C2-C3-N4 -176°; C2-C3-N4-N5 -56°; C3-N4-N5-H28 -153°; C1-C2-C6-C7 64°; C9-C10-O11-C12 -62°	0.67
5	C1-C2-C3-N4 -64°; C2-C3-N4-N5 178°; C3-N4-N5-H28 34°; C1-C2-C6-C7 -140°; C9-C10-O11-C12 -117°	1.03

C[C@H](CNN)c1ncc(NN)n1CCC[C@]12CCN[C@H]1CCNC2

conformer	shape	energy above the lowest (kcal/mol)
1	C1-C2-C3-N4 69°; C2-C3-N4-N5 77°; C3-N4-N5-H32 85°; C1-C2-C6-N7 55°; C8-C9-N10-N11 107°	0.00
2	C1-C2-C3-N4 67°; C2-C3-N4-N5 59°; C3-N4-N5-H32 153°; C1-C2-C6-N7 24°; C8-C9-N10-N11 13°; C15 on C16 axial; C17 on C16 equatorial; N19 on C20 axial	0.88
3	C1-C2-C3-N4 -70°; C2-C3-N4-N5 -77°; C3-N4-N5-H32 90°; C1-C2-C6-N7 25°; C8-C9-N10-N11 88°	1.13
4	C1-C2-C3-N4 -175°; C2-C3-N4-N5 -53°; C3-N4-N5-H32 -175°; C1-C2-C6-N7 62°; C8-C9-N10-N11 86°	2.15
5	C1-C2-C3-N4 66°; C2-C3-N4-N5 179°; C3-N4-N5-H32 159°; C1-C2-C6-N7 -111°; C8-C9-N10-N11 115°	5.29